# Calculated electron affinities of radicals (gas phase, 298.15 K, from a machine-learned potential, ±2 kJ/mol)

radical,anion,electron affinity (kJ/mol)
FC(F)([S])c1nnno1,FC(F)([S-])c1nnno1,376